Binding of pairs of molecules, calculated (isolated molecules, best geometry found, against the relaxed molecules far apart, ±0.4 kJ/mol)

{"pair": "dimethyl sulfide, CSC with thiophene, c1ccsc1", "binding_energy_kj_per_mol": 15}
{"pair": "O=CCC(O)O with formamide, NC=O", "binding_energy_kj_per_mol": 40}